Bond dissociation enthalpy by substituent (computed, isolated molecules, 298.15 K, from a machine-learned potential, ±0.03 eV)

| substituent | molecule | product | bond dissociation enthalpy (eV) |
| --- | --- | --- | --- |
| methoxy | COCNS(=O)(=O)c1cccc(C(F)(F)F)c1 | COC[NH] + O=[S](=O)c1cccc(C(F)(F)F)c1 | 3.277 |
| H | CNS(=O)(=O)c1cccc(C(F)(F)F)c1 | C[NH] + O=[S](=O)c1cccc(C(F)(F)F)c1 | 3.256 |
| carboxy | O=C(O)CNS(=O)(=O)c1cccc(C(F)(F)F)c1 | [NH]CC(=O)O + O=[S](=O)c1cccc(C(F)(F)F)c1 | 3.259 |
| methyl | CCNS(=O)(=O)c1cccc(C(F)(F)F)c1 | CC[NH] + O=[S](=O)c1cccc(C(F)(F)F)c1 | 3.262 |
| chloro | O=S(=O)(NCCl)c1cccc(C(F)(F)F)c1 | O=[S](=O)c1cccc(C(F)(F)F)c1 + [NH]CCl | 3.236 |
| methylthio | CSCNS(=O)(=O)c1cccc(C(F)(F)F)c1 | CSC[NH] + O=[S](=O)c1cccc(C(F)(F)F)c1 | 3.235 |
| fluoro | O=S(=O)(NCF)c1cccc(C(F)(F)F)c1 | O=[S](=O)c1cccc(C(F)(F)F)c1 + [NH]CF | 3.231 |
| nitro | O=[N+]([O-])CNS(=O)(=O)c1cccc(C(F)(F)F)c1 | [NH]C[N+](=O)[O-] + O=[S](=O)c1cccc(C(F)(F)F)c1 | 3.206 |
| isopropyl | CC(C)CNS(=O)(=O)c1cccc(C(F)(F)F)c1 | CC(C)C[NH] + O=[S](=O)c1cccc(C(F)(F)F)c1 | 3.266 |
| ethyl | CCCNS(=O)(=O)c1cccc(C(F)(F)F)c1 | CCC[NH] + O=[S](=O)c1cccc(C(F)(F)F)c1 | 3.262 |
| dimethylamino | CN(C)CNS(=O)(=O)c1cccc(C(F)(F)F)c1 | CN(C)C[NH] + O=[S](=O)c1cccc(C(F)(F)F)c1 | 3.315 |
| cyano | N#CCNS(=O)(=O)c1cccc(C(F)(F)F)c1 | N#CC[NH] + O=[S](=O)c1cccc(C(F)(F)F)c1 | 3.226 |